Computed bond lengths and angles of C#CC[C@@H]1C[C@H]1[S@@](C)=O (gas phase, atoms numbered as in the SMILES, hydrogens last)

bond: length (Å)
C1#C2: 1.205
C2-C3: 1.462
C3-C4: 1.515
C4-C5: 1.500
C5-C6: 1.503
C6-S7: 1.786
S7-C8: 1.795
S7=O9: 1.485
C6-C4: 1.496

angle: value (degrees)
C1-C2-C3: 178.7
C2-C3-C4: 113.5
C3-C4-C5: 121.9
C3-C4-C6: 120.5
C5-C4-C6: 60.2
C4-C5-C6: 59.8
C5-C6-S7: 118.4
C5-C6-C4: 60.0
S7-C6-C4: 116.5
C6-S7-C8: 96.2
C6-S7-O9: 106.3
C8-S7-O9: 106.4